Tautomers (calculated, isolated molecules, 298.15 K, ±0.4 kcal/mol):

tautomer A: tautomer B; ΔH (A to B) (kcal/mol); ΔG (A to B) (kcal/mol)
- CN(C=C(N)O)C(O)=CF: CN(CC(N)=O)C(=O)CF; -46.6; -46.5
- CN(CC(N)=O)C(O)=CF: CN(CC(N)=O)C(=O)CF; -24.0; -24.1
- CN(CC(=N)O)C(=O)CF: CN(CC(N)=O)C(=O)CF; -13.1; -13.2
- CN(CC(=N)O)C(O)=CF: CN(CC(N)=O)C(=O)CF; -36.7; -37.1
- C=CCC(C)OC(O)=C[SiH3]: C=CCC(C)OC(=O)C[SiH3]; -23.3; -22.5
- NCOC(O)C(N)=S: NCOC(=O)C(N)S; -8.1; -8.7
- N=C(S)C(O)OCN: NCOC(=O)C(N)S; -16.5; -16.7
- NCOC(O)=C(N)S: NCOC(=O)C(N)S; -21.9; -21.6
- C#CN1N=CNC1=C: C#Cn1ncnc1C; -25.7; -25.4
- C#CN1NC=NC1=C: C#Cn1ncnc1C; -34.4; -34.9